# Isomers, computed (gas phase, 298.15 K, ±0.9 kJ/mol)

## C9H9NO2

| isomer | ΔH relative to the lowest isomer listed (kJ/mol) |
| --- | --- |
| NC(=O)/C=C/Oc1ccccc1 | 0 |
| NC(=O)/C=C\Oc1ccccc1 | 2 |

## C4H7NOS

| isomer | ΔH relative to the lowest isomer listed (kJ/mol) |
| --- | --- |
| C1NS[C@@H]2CO[C@H]12 | 89 |
| O/N=C/C1(S)CC1 | 186 |
| N#CCSCCO | 0 |

## C5H7F3O2Si

| isomer | ΔH relative to the lowest isomer listed (kJ/mol) |
| --- | --- |
| O=C1OC[C@@H]([SiH3])[C@@H]1C(F)(F)F | 0 |
| O=C1OC[C@@H]([SiH3])[C@H]1C(F)(F)F | 4 |